Bond lengths and angles, computed (isolated molecules, atoms numbered as in the SMILES, hydrogens last)

**N#CCF**

bond   length (Å)
N1#C2  1.155
C2-C3  1.467
C3-F4  1.372

angle     value (degrees)
N1-C2-C3  178.5
C2-C3-F4  110.1

**CC(=O)N[C@@H]1NCO[C@H]1N(C)c1ccn[nH]1**

bond     length (Å)
C1-C2    1.506
C2=O3    1.224
C2-N4    1.353
N4-C5    1.453
C5-N6    1.454
N6-C7    1.453
C7-O8    1.415
O8-C9    1.429
C9-N10   1.434
N10-C11  1.451
N10-C12  1.395
C12:C13  1.381
C13:C14  1.411
C14:N15  1.327
N15:N16  1.350
C9-C5    1.558
N16:C12  1.351

angle       value (degrees)
C1-C2-O3    121.9
C1-C2-N4    116.3
O3-C2-N4    121.8
C2-N4-C5    122.6
N4-C5-N6    107.1
N4-C5-C9    111.4
N6-C5-C9    105.8
C5-N6-C7    103.1
N6-C7-O8    106.9
C7-O8-C9    107.0
O8-C9-N10   111.2
O8-C9-C5    104.1
N10-C9-C5   113.6
C9-N10-C11  116.3